**Reaction enthalpies from bond strengths (computed, isolated molecules, 298.15 K, bond dissociation enthalpies in kJ/mol, ±2 kJ/mol)**

CC(C)(C)CC(=O)OC(=O)CN + hydrogen fluoride, F → NCF + CC(C)(C)CC(=O)OC=O
Broken: C-C in CC(C)(C)CC(=O)OC(=O)CN 347, F-H in hydrogen fluoride, F 570
Formed: C-F in NCF 475, C-H in CC(C)(C)CC(=O)OC=O 408
ΔH = 917 - 883 = 34 kJ/mol

C=Cc1ccc(C(=O)O)nc1 + hydrogen fluoride, F → O=C(O)F + 3-vinylpyridine, C=Cc1cccnc1
Broken: C-C in C=Cc1ccc(C(=O)O)nc1 432, F-H in hydrogen fluoride, F 570
Formed: C-F in O=C(O)F 509, C-H in 3-vinylpyridine, C=Cc1cccnc1 450
ΔH = 1002 - 959 = 43 kJ/mol